Calculated enthalpies of isomers (gas phase, 298.15 K):

C14H25N3O2 (±0.8 kcal/mol):

isomer	enthalpy above the lowest of these (kcal/mol)
CC(C)([C@H](N)C(N)=O)[C@]12CCC[C@]13NC[C@H]3CCO2	21.7
O=C(NC1CCNCC1)[C@H]1CNCC[C@H]2CCO[C@@H]21	0.0

C11H23NOSSi (±0.2 kcal/mol):

isomer	enthalpy above the lowest of these (kcal/mol)
CS[C@H]1CNC[C@@H]2[C@H]1OC[C@H]2[Si](C)(C)C	0.6
CS[C@H]1CNC[C@H]2[C@@H]1OC[C@H]2[Si](C)(C)C	4.4
CS[C@H]1CNC[C@H]2[C@H]1OC[C@@H]2[Si](C)(C)C	1.7
CS[C@H]1CNC[C@H]2[C@@H]1OC[C@@H]2[Si](C)(C)C	0.0